## Conformers (calculated, isolated molecules, atoms numbered as in the SMILES, hydrogens last, ±0.4 kJ/mol)

### CCNc1ccc(F)cc1CC

conformer: shape, relative energy (kJ/mol)
- 1: C1-C2-N3-C4 173°; C2-N3-C4-C5 18°; C9-C10-C11-C12 103°, 0.00
- 2: C1-C2-N3-C4 174°; C2-N3-C4-C5 14°; C9-C10-C11-C12 3°, 0.31
- 3: C1-C2-N3-C4 63°; C2-N3-C4-C5 27°; C9-C10-C11-C12 102°, 3.11
- 4: C1-C2-N3-C4 -66°; C2-N3-C4-C5 -21°; C9-C10-C11-C12 98°, 3.39
- 5: C1-C2-N3-C4 -86°; C2-N3-C4-C5 12°; C9-C10-C11-C12 5°, 4.82

### NCc1ccc2c(-c3ccccc3)c[nH]c2c1

- 1: H18-N1-C2-C3 -66°; N1-C2-C3-C4 153°; C6-C7-C8-C9 144°, 0.00
- 2: H18-N1-C2-C3 59°; N1-C2-C3-C4 -80°; C6-C7-C8-C9 38°, 0.18
- 3: H18-N1-C2-C3 -180°; N1-C2-C3-C4 54°; C6-C7-C8-C9 37°, 1.45

### NC/C=C\C(=O)O

- 1: H8-N1-C2-C3 60°; N1-C2-C3-C4 62°; C3-C4-C5-O6 151°; C4-C5-O7-H14 -5°; hydrogen bond O7-H···N1 1.73 Å, 0.00
- 2: H8-N1-C2-C3 -64°; N1-C2-C3-C4 79°; C3-C4-C5-O6 -13°; C4-C5-O7-H14 180°, 0.17
- 3: H8-N1-C2-C3 -73°; N1-C2-C3-C4 151°; C3-C4-C5-O6 9°; C4-C5-O7-H14 -180°, 0.38
- 4: H8-N1-C2-C3 -172°; N1-C2-C3-C4 -148°; C3-C4-C5-O6 172°; C4-C5-O7-H14 -180°, 6.79
- 5: H8-N1-C2-C3 56°; N1-C2-C3-C4 87°; C3-C4-C5-O6 166°; C4-C5-O7-H14 -180°, 6.83

### Cc1onc([C@@H](N)CO)c1[C@H](C)C/C=N/c1cnncn1

- 1: N4-C5-C6-N7 -71°; C5-C6-N7-H26 -64°; C5-C6-C8-O9 177°; C6-C8-O9-H30 43°; C5-C10-C11-C12 67°; hydrogen bond O9-H···N7 2.23 Å, 0.00
- 2: N4-C5-C6-N7 -67°; C5-C6-N7-H26 -65°; C5-C6-C8-O9 177°; C6-C8-O9-H30 43°; C5-C10-C11-C12 66°; hydrogen bond O9-H···N7 2.23 Å, 0.02
- 3: N4-C5-C6-N7 -89°; C5-C6-N7-H26 -32°; C5-C6-C8-O9 -68°; C6-C8-O9-H30 61°; C5-C10-C11-C12 69°; hydrogen bond O9-H···N4 2.06 Å, 4.51
- 4: N4-C5-C6-N7 -98°; C5-C6-N7-H26 -70°; C5-C6-C8-O9 172°; C6-C8-O9-H30 47°; C5-C10-C11-C12 -132°, 6.04
- 5: N4-C5-C6-N7 -120°; C5-C6-N7-H26 62°; C5-C6-C8-O9 177°; C6-C8-O9-H30 177°; C5-C10-C11-C12 41°, 13.03

### Cc1onc([C@@H](N)CO)c1[C@H](C)C/C=N\c1cnncn1

- 1: N4-C5-C6-N7 122°; C5-C6-N7-H26 50°; C5-C6-C8-O9 177°; C6-C8-O9-H30 39°; C5-C10-C11-C12 -121°; hydrogen bond O9-H···N7 2.20 Å, 0.00
- 2: N4-C5-C6-N7 -107°; C5-C6-N7-H26 -43°; C5-C6-C8-O9 -66°; C6-C8-O9-H30 68°; C5-C10-C11-C12 -121°; hydrogen bond O9-H···N4 2.11 Å, 4.91
- 3: N4-C5-C6-N7 -106°; C5-C6-N7-H26 -42°; C5-C6-C8-O9 -66°; C6-C8-O9-H30 68°; C5-C10-C11-C12 -122°; hydrogen bond O9-H···N4 2.12 Å, 5.00
- 4: N4-C5-C6-N7 -115°; C5-C6-N7-H26 177°; C5-C6-C8-O9 177°; C6-C8-O9-H30 176°; C5-C10-C11-C12 -151°, 9.27
- 5: N4-C5-C6-N7 134°; C5-C6-N7-H26 -62°; C5-C6-C8-O9 67°; C6-C8-O9-H30 -46°; C5-C10-C11-C12 -118°, 10.02

### CO[C@@H]1C[C@@](O[C@@](C)(N)NC(C)=O)(B(O)O)CC[C@]1(C)S

- 1: C1-O2-C3-C4 -82°; C4-C5-O6-C7 -172°; C5-O6-C7-C8 -160°; O6-C7-N9-H31 -68°; O6-C7-N10-C11 58°; O2 on C3 equatorial; O6 on C5 equatorial; B14 on C5 axial; C20 on C19 equatorial; S21 on C19 axial, 0.00
- 2: C1-O2-C3-C4 -79°; C4-C5-O6-C7 156°; C5-O6-C7-C8 62°; O6-C7-N9-H31 43°; O6-C7-N10-C11 159°; O2 on C3 equatorial; O6 on C5 equatorial; B14 on C5 axial; C20 on C19 equatorial; S21 on C19 axial, 17.36